Binding of pairs of molecules, computed (gas phase, best geometry found, against the relaxed molecules far apart, machine-learned potential, ±0.4 kJ/mol):

pair	interaction energy (kJ/mol)	closest contact
Br/C=C/[C@@H]1CO1 with tetrahydrofuran, C1CCOC1	-22	H···O 2.23 Å
O=CCC(=O)[SiH3] with formaldehyde, C=O	-26	O···H 2.41 Å
C[C@@H](S)C=O with 2-pyridone, O=c1cccc[nH]1	-28	H···O 2.45 Å

24
Br/C=C/[C@@H]1CO1 and C1CCOC1, interaction energy -22 kJ/mol
Br 0.56 1.30 3.07
C -0.19 1.34 1.34
C -0.24 2.46 0.62
C -0.84 2.50 -0.73
C -2.27 2.26 -0.95
O -1.30 1.26 -1.26
H -0.56 0.38 1.01
H 0.16 3.39 1.01
H -0.32 3.12 -1.45
H -2.76 2.71 -1.80
H -2.89 2.04 -0.08
C 1.13 -1.26 -1.00
C 1.82 -1.54 0.35
C 0.72 -2.20 1.18
O -0.51 -1.81 0.58
C -0.26 -1.86 -0.82
H 1.66 -1.71 -1.84
H 1.05 -0.19 -1.18
H 2.69 -2.18 0.26
H 2.14 -0.61 0.82
H 0.81 -3.30 1.14
H 0.69 -1.89 2.22
H -0.28 -2.91 -1.15
H -1.04 -1.30 -1.32

16
O=CCC(=O)[SiH3] and C=O, interaction energy -26 kJ/mol
O 0.41 -2.52 -1.22
C -0.70 -2.27 -0.82
C -1.14 -0.91 -0.38
C -0.16 0.19 -0.75
O -0.58 1.23 -1.23
Si 1.73 -0.01 -0.47
H -1.46 -3.07 -0.75
H -2.13 -0.67 -0.77
H -1.22 -0.93 0.71
H 2.36 -0.38 -1.74
H 2.02 -0.99 0.59
H 2.20 1.33 -0.06
C -0.33 2.27 1.72
O -0.14 1.09 1.93
H -0.33 2.67 0.70
H -0.52 2.97 2.54

23
C[C@@H](S)C=O and O=c1cccc[nH]1, interaction energy -28 kJ/mol
C 0.37 -0.99 -2.61
C -0.17 -1.96 -1.57
S -1.84 -1.40 -1.10
C -0.34 -3.34 -2.14
O 0.05 -4.35 -1.60
H -0.28 -0.95 -3.49
H 0.45 0.01 -2.18
H 1.36 -1.30 -2.92
H 0.46 -1.98 -0.69
H -2.07 -2.34 -0.18
H -0.87 -3.38 -3.11
O 1.46 0.04 0.27
C 0.93 0.88 0.99
C 1.62 1.83 1.84
C 0.94 2.72 2.61
C -0.48 2.77 2.60
C -1.14 1.89 1.80
N -0.45 0.99 1.04
H 2.70 1.78 1.84
H 1.49 3.41 3.23
H -1.02 3.48 3.20
H -2.21 1.85 1.73
H -0.96 0.34 0.45